# Calculated conformers (gas phase, atoms numbered as in the SMILES, hydrogens last, ±0.4 kJ/mol)

## N#C[C@H]1NN[C@@H]2N[C@H](C#CNO)CC[C@H]21

| conformer | shape | relative energy (kJ/mol) |
| --- | --- | --- |
| 1 | C10-N11-O12-H23 117°; N5 on C6 equatorial; C9 on C8 equatorial; C3 on C15 equatorial | 0.00 |
| 2 | C10-N11-O12-H23 -117°; N5 on C6 equatorial; C9 on C8 equatorial; C3 on C15 equatorial | 0.90 |
| 3 | C10-N11-O12-H23 -117°; N5 on C6 equatorial; C9 on C8 equatorial; C3 on C15 equatorial | 3.24 |
| 4 | C10-N11-O12-H23 -114°; N5 on C6 equatorial; C9 on C8 equatorial; C3 on C15 equatorial | 10.40 |
| 5 | C10-N11-O12-H23 -118°; N5 on C6 equatorial; C9 on C8 equatorial; C3 on C15 equatorial | 13.31 |

## N#C[C@H]1NO[C@H]2C[C@H]([C@H](C=O)Cc3cnncc3C=O)NC[C@H]12

| conformer | shape | relative energy (kJ/mol) |
| --- | --- | --- |
| 1 | C7-C8-C9-C10 166°; C8-C9-C10-O11 89°; C8-C9-C12-C13 172°; C9-C12-C13-C14 -105°; C17-C18-C19-O20 178°; O5 on C6 equatorial; C9 on C8 axial; C3 on C23 equatorial | 0.00 |
| 2 | C7-C8-C9-C10 -174°; C8-C9-C10-O11 -27°; C8-C9-C12-C13 59°; C9-C12-C13-C14 -92°; C17-C18-C19-O20 -177°; O5 on C6 equatorial; C9 on C8 axial; C3 on C23 equatorial | 4.01 |
| 3 | C7-C8-C9-C10 -166°; C8-C9-C10-O11 131°; C8-C9-C12-C13 -78°; C9-C12-C13-C14 -72°; C17-C18-C19-O20 163°; O5 on C6 equatorial; C9 on C8 axial; C3 on C23 equatorial | 5.78 |
| 4 | C7-C8-C9-C10 -61°; C8-C9-C10-O11 -15°; C8-C9-C12-C13 -50°; C9-C12-C13-C14 -77°; C17-C18-C19-O20 20°; hydrogen bond N21-H···O11 2.26 Å | 7.61 |

## N#C[C@H]1NO[C@H]2C[C@@H]([C@H](C=O)Cc3cnncc3C=O)NC[C@H]12

| conformer | shape | relative energy (kJ/mol) |
| --- | --- | --- |
| 1 | C7-C8-C9-C10 58°; C8-C9-C10-O11 -123°; C8-C9-C12-C13 -156°; C9-C12-C13-C14 -104°; C17-C18-C19-O20 173°; O5 on C6 equatorial; C9 on C8 equatorial; C3 on C23 equatorial | 0.00 |
| 2 | C7-C8-C9-C10 -166°; C8-C9-C10-O11 -108°; C8-C9-C12-C13 -170°; C9-C12-C13-C14 -103°; C17-C18-C19-O20 174°; O5 on C6 equatorial; C9 on C8 equatorial; C3 on C23 equatorial | 0.67 |
| 3 | C7-C8-C9-C10 -153°; C8-C9-C10-O11 -17°; C8-C9-C12-C13 -57°; C9-C12-C13-C14 -76°; C17-C18-C19-O20 22°; O5 on C6 equatorial; C9 on C8 equatorial; C3 on C23 equatorial | 6.36 |
| 4 | C7-C8-C9-C10 -161°; C8-C9-C10-O11 -58°; C8-C9-C12-C13 91°; C9-C12-C13-C14 -104°; C17-C18-C19-O20 172°; O5 on C6 equatorial; C9 on C8 equatorial; C3 on C23 equatorial; hydrogen bond N21-H···O11 2.19 Å | 7.19 |
| 5 | C7-C8-C9-C10 -55°; C8-C9-C10-O11 141°; C8-C9-C12-C13 -173°; C9-C12-C13-C14 87°; C17-C18-C19-O20 -178°; O5 on C6 equatorial; C9 on C8 equatorial; C3 on C23 equatorial | 9.45 |